## Computed tautomers (gas phase, 298.15 K, ±1.7 kJ/mol)

{"tautomer_a": "CCSc1nnc(O)s1", "tautomer_b": "CCSc1n[nH]c(=O)s1", "delta_h_a_to_b_kj_per_mol": -48.0, "delta_g_a_to_b_kj_per_mol": -49.0, "b_at_equilibrium": ">99"}